**Bond lengths and angles (computed, isolated molecules, atoms numbered as in the SMILES, hydrogens last)**

**CC(=O)C/C=N\C(=O)Cc1ccc(C)cc1**

bond: length (Å)
C1-C2: 1.503
C2=O3: 1.210
C2-C4: 1.520
C4-C5: 1.498
C5=N6: 1.270
N6-C7: 1.401
C7=O8: 1.209
C7-C9: 1.517
C9-C10: 1.509
C10:C11: 1.394
C11:C12: 1.391
C12:C13: 1.394
C13-C14: 1.503
C13:C15: 1.395
C15:C16: 1.389
C16:C10: 1.395

angle: value (degrees)
C1-C2-O3: 122.6
C1-C2-C4: 115.6
O3-C2-C4: 121.8
C2-C4-C5: 112.4
C4-C5-N6: 126.6
C5-N6-C7: 121.8
N6-C7-O8: 122.7
N6-C7-C9: 113.7
O8-C7-C9: 123.5
C7-C9-C10: 109.1
C9-C10-C11: 120.3
C9-C10-C16: 121.1
C11-C10-C16: 118.5
C10-C11-C12: 120.6

**CC(=O)C/C=N/C(=O)Cc1ccccc1**

bond: length (Å)
C1-C2: 1.503
C2=O3: 1.209
C2-C4: 1.529
C4-C5: 1.493
C5=N6: 1.272
N6-C7: 1.415
C7=O8: 1.207
C7-C9: 1.512
C9-C10: 1.508
C10:C11: 1.396
C11:C12: 1.390
C12:C13: 1.392
C13:C14: 1.389
C14:C15: 1.392
C15:C10: 1.392

angle: value (degrees)
C1-C2-O3: 122.8
C1-C2-C4: 116.4
O3-C2-C4: 120.9
C2-C4-C5: 111.5
C4-C5-N6: 121.8
C5-N6-C7: 116.6
N6-C7-O8: 122.7
N6-C7-C9: 113.3
O8-C7-C9: 123.9
C7-C9-C10: 111.4
C9-C10-C11: 119.8
C9-C10-C15: 121.3
C11-C10-C15: 118.9
C10-C11-C12: 120.6

**CC(=O)C/C=N/C(=O)Cc1ccco1**

bond: length (Å)
C1-C2: 1.501
C2=O3: 1.209
C2-C4: 1.529
C4-C5: 1.496
C5=N6: 1.270
N6-C7: 1.408
C7=O8: 1.205
C7-C9: 1.519
C9-C10: 1.484
C10:C11: 1.356
C11:C12: 1.434
C12:C13: 1.353
C13:O14: 1.362
O14:C10: 1.364

angle: value (degrees)
C1-C2-O3: 123.4
C1-C2-C4: 115.8
O3-C2-C4: 120.7
C2-C4-C5: 107.4
C4-C5-N6: 121.3
C5-N6-C7: 117.8
N6-C7-O8: 123.0
N6-C7-C9: 113.8
O8-C7-C9: 123.1
C7-C9-C10: 112.9
C9-C10-C11: 134.1
C9-C10-O14: 115.9
C11-C10-O14: 110.0
C10-C11-C12: 106.4

**CC(=O)CCC(=O)/N=C/B(O)O**

bond: length (Å)
C1-C2: 1.503
C2=O3: 1.213
C2-C4: 1.514
C4-C5: 1.516
C5-C6: 1.511
C6=O7: 1.208
C6-N8: 1.409
N8=C9: 1.281
C9-B10: 1.580
B10-O11: 1.355
B10-O12: 1.354

angle: value (degrees)
C1-C2-O3: 122.1
C1-C2-C4: 116.9
O3-C2-C4: 121.0
C2-C4-C5: 111.2
C4-C5-C6: 110.2
C5-C6-O7: 123.3
C5-C6-N8: 114.2
O7-C6-N8: 122.3
C6-N8-C9: 118.6
N8-C9-B10: 116.8
C9-B10-O11: 119.3
C9-B10-O12: 119.1
O11-B10-O12: 121.6

**CC(=O)CCC(=O)/N=C\B(O)O**

bond: length (Å)
C1-C2: 1.503
C2=O3: 1.213
C2-C4: 1.512
C4-C5: 1.519
C5-C6: 1.508
C6=O7: 1.216
C6-N8: 1.400
N8=C9: 1.280
C9-B10: 1.596
B10-O11: 1.347
B10-O12: 1.359

angle: value (degrees)
C1-C2-O3: 122.1
C1-C2-C4: 117.0
O3-C2-C4: 120.9
C2-C4-C5: 112.6
C4-C5-C6: 114.5
C5-C6-O7: 122.3
C5-C6-N8: 114.4
O7-C6-N8: 122.8
C6-N8-C9: 121.7
N8-C9-B10: 128.7
C9-B10-O11: 124.1
C9-B10-O12: 114.5
O11-B10-O12: 121.1

**CC(=O)CCC(=O)/N=C/C#N**

bond: length (Å)
C1-C2: 1.502
C2=O3: 1.214
C2-C4: 1.514
C4-C5: 1.517
C5-C6: 1.509
C6=O7: 1.205
C6-N8: 1.413
N8=C9: 1.269
C9-C10: 1.444
C10#N11: 1.157

angle: value (degrees)
C1-C2-O3: 122.1
C1-C2-C4: 117.1
O3-C2-C4: 120.8
C2-C4-C5: 111.2
C4-C5-C6: 109.9
C5-C6-O7: 123.9
C5-C6-N8: 114.1
O7-C6-N8: 121.8
C6-N8-C9: 117.1
N8-C9-C10: 119.6
C9-C10-N11: 177.3